**Computed conformers (isolated molecules, atoms numbered as in the SMILES, hydrogens last, ±0.004 eV)**

**N[C@@H]1CCCCC[C@]2(OC(F)(F)F)OCNC[C@@H]12**

| conformer | shape | energy above the lowest (eV) |
| --- | --- | --- |
| 1 | H19-N1-C2-C3 58°; C7-C8-O9-C10 -54°; C8-O9-C10-F11 -58°; C7 on C8 equatorial; O9 on C8 axial; C2 on C18 equatorial | 0.000 |
| 2 | H19-N1-C2-C3 -169°; C7-C8-O9-C10 -49°; C8-O9-C10-F11 69°; C7 on C8 equatorial; O9 on C8 axial; C2 on C18 equatorial | 0.050 |
| 3 | H19-N1-C2-C3 -166°; C7-C8-O9-C10 -82°; C8-O9-C10-F11 -76° | 0.061 |
| 4 | H19-N1-C2-C3 66°; C7-C8-O9-C10 -82°; C8-O9-C10-F11 46° | 0.074 |
| 5 | H19-N1-C2-C3 -56°; C7-C8-O9-C10 -45°; C8-O9-C10-F11 -45°; C7 on C8 equatorial; O9 on C8 axial; C2 on C18 equatorial | 0.142 |

**N[C@@H]1CCCCC[C@]2(OC(F)(F)F)OCNC[C@H]12**

| conformer | shape | energy above the lowest (eV) |
| --- | --- | --- |
| 1 | H19-N1-C2-C3 175°; C7-C8-O9-C10 -51°; C8-O9-C10-F11 79°; C7 on C8 equatorial; O9 on C8 axial; C2 on C18 axial; hydrogen bond N1-H···N16 2.16 Å | 0.000 |
| 2 | H19-N1-C2-C3 -178°; C7-C8-O9-C10 47°; C8-O9-C10-F11 156° | 0.104 |
| 3 | H19-N1-C2-C3 -58°; C7-C8-O9-C10 -85°; C8-O9-C10-F11 -73° | 0.111 |
| 4 | H19-N1-C2-C3 -51°; C7-C8-O9-C10 -51°; C8-O9-C10-F11 85° | 0.117 |

**N[C@@H]1CCCCN(/C=C\c2cccnn2)CC1**

| conformer | shape | energy above the lowest (eV) |
| --- | --- | --- |
| 1 | H18-N1-C2-C3 -51°; C6-N7-C8-C9 32°; C8-C9-C10-C11 37° | 0.000 |
| 2 | H18-N1-C2-C3 175°; C6-N7-C8-C9 174°; C8-C9-C10-C11 -44° | 0.023 |
| 3 | H18-N1-C2-C3 -58°; C6-N7-C8-C9 21°; C8-C9-C10-C11 36° | 0.037 |
| 4 | H18-N1-C2-C3 65°; C6-N7-C8-C9 175°; C8-C9-C10-C11 -43° | 0.042 |
| 5 | H18-N1-C2-C3 62°; C6-N7-C8-C9 21°; C8-C9-C10-C11 36° | 0.058 |

**N[C@@H]1CCCCNC[C@@H]1NC(=O)c1c[nH]cn1**

| conformer | shape | energy above the lowest (eV) |
| --- | --- | --- |
| 1 | H18-N1-C2-C3 -64°; C8-C9-N10-C11 75°; C9-N10-C11-O12 2°; N10-C11-C13-C14 -179° | 0.000 |
| 2 | H18-N1-C2-C3 -34°; C8-C9-N10-C11 82°; C9-N10-C11-O12 9°; N10-C11-C13-C14 -178° | 0.107 |
| 3 | H18-N1-C2-C3 -54°; C8-C9-N10-C11 -37°; C9-N10-C11-O12 13°; N10-C11-C13-C14 -178°; hydrogen bond N1-H···N7 2.23 Å; hydrogen bond N7-H···O12 2.19 Å; hydrogen bond N10-H···N17 2.23 Å | 0.108 |
| 4 | H18-N1-C2-C3 -51°; C8-C9-N10-C11 84°; C9-N10-C11-O12 5°; N10-C11-C13-C14 -180° | 0.128 |
| 5 | H18-N1-C2-C3 -165°; C8-C9-N10-C11 152°; C9-N10-C11-O12 2°; N10-C11-C13-C14 179° | 0.160 |

**N[C@@H]1CCCCNC[C@H]1NC(=O)c1c[nH]cn1**

| conformer | shape | energy above the lowest (eV) |
| --- | --- | --- |
| 1 | H18-N1-C2-C3 -164°; C8-C9-N10-C11 -148°; C9-N10-C11-O12 3°; N10-C11-C13-C14 -179° | 0.000 |
| 2 | H18-N1-C2-C3 -68°; C8-C9-N10-C11 -79°; C9-N10-C11-O12 -7°; N10-C11-C13-C14 178° | 0.044 |
| 3 | H18-N1-C2-C3 -57°; C8-C9-N10-C11 40°; C9-N10-C11-O12 -1°; N10-C11-C13-C14 179°; hydrogen bond N7-H···O12 2.23 Å; hydrogen bond N10-H···N17 2.25 Å | 0.096 |
| 4 | H18-N1-C2-C3 176°; C8-C9-N10-C11 65°; C9-N10-C11-O12 1°; N10-C11-C13-C14 -180° | 0.139 |
| 5 | H18-N1-C2-C3 -67°; C8-C9-N10-C11 58°; C9-N10-C11-O12 -10°; N10-C11-C13-C14 177° | 0.167 |

**N[C@@H]1CCCCO[C@@H]1[C@@H](CF)CS**

| conformer | shape | energy above the lowest (eV) |
| --- | --- | --- |
| 1 | H14-N1-C2-C3 62°; O7-C8-C9-C10 59°; C8-C9-C10-F11 -176°; C8-C9-C12-S13 -61°; C9-C12-S13-H31 80° | 0.000 |
| 2 | H14-N1-C2-C3 74°; O7-C8-C9-C10 66°; C8-C9-C10-F11 -173°; C8-C9-C12-S13 94°; C9-C12-S13-H31 -29° | 0.035 |
| 3 | H14-N1-C2-C3 -167°; O7-C8-C9-C10 53°; C8-C9-C10-F11 63°; C8-C9-C12-S13 93°; C9-C12-S13-H31 70° | 0.065 |
| 4 | H14-N1-C2-C3 80°; O7-C8-C9-C10 61°; C8-C9-C10-F11 179°; C8-C9-C12-S13 -57°; C9-C12-S13-H31 -77° | 0.072 |
| 5 | H14-N1-C2-C3 -69°; O7-C8-C9-C10 -61°; C8-C9-C10-F11 -77°; C8-C9-C12-S13 -86°; C9-C12-S13-H31 56° | 0.099 |